Isomers of C7H14BrNOS (calculated, isolated molecules, 298.15 K, machine-learned potential, ±0.2 kcal/mol):

isomer                              enthalpy above the lowest of these (kcal/mol)
CS[C@@H]1CC[C@](O)(Br)[C@H](N)C1    0.6
CS[C@@H]1CC[C@@](O)(Br)[C@@H](N)C1  0.3
CS[C@@H]1CC[C@](O)(Br)[C@@H](N)C1   0.0
CS[C@@H]1CC[C@@](O)(Br)[C@H](N)C1   0.0